**Enthalpies of homolysis, computed (isolated molecules, 298.15 K, from a machine-learned potential, ±0.02 eV)**

C#CCC(C)CC=C:

bond,radicals formed,enthalpy of homolysis (eV)
C-C,[C]#C + [CH2]C(C)CC=C,5.469
C-C,C#C[CH2] + C=CC[CH]C,3.404
C-C,C#CC[CH]CC=C + [CH3],3.930
C-C,C#CC[CH]C + [CH2]C=C,3.256
C-C,C#CCC([CH2])C + [CH]=C,4.383
C-H,[C]#CCC(C)CC=C + [H],5.768
C-H,C#C[CH]C(C)CC=C + [H],3.893
C-H,C#CC[C](C)CC=C + [H],4.267
C-H,C#CCC([CH2])CC=C + [H],4.425
C-H,C#CCC(C)[CH]C=C + [H],3.744
C-H,C#CCC(C)C[C]=C + [H],4.665
C-H,[CH]=CCC(C)CC#C + [H],4.831

C#CCC(C)CCC:

bond,radicals formed,enthalpy of homolysis (eV)
C-C,[C]#C + [CH2]C(C)CCC,5.462
C-C,C#C[CH2] + C[CH]CCC,3.361
C-C,C#CC[CH]CCC + [CH3],3.896
C-C,C#CC[CH]C + [CH2]CC,3.846
C-C,C#CCC([CH2])C + [CH2]C,3.842
C-C,C#CCC(C)C[CH2] + [CH3],3.869
C-H,[C]#CCC(C)CCC + [H],5.769
C-H,C#C[CH]C(C)CCC + [H],3.872
C-H,C#CC[C](C)CCC + [H],4.253
C-H,C#CCC([CH2])CCC + [H],4.441
C-H,C#CCC(C)[CH]CC + [H],4.307
C-H,C#CCC(C)C[CH]C + [H],4.267
C-H,C#CCC(C)CC[CH2] + [H],4.389

C#CCC(C)CCc1ccccc1:

bond,radicals formed,enthalpy of homolysis (eV)
C-C,[C]#C + [CH2]C(C)CCc1ccccc1,5.462
C-C,C#C[CH2] + C[CH]CCc1ccccc1,3.383
C-C,C#CC[CH]CCc1ccccc1 + [CH3],3.882
C-C,C#CC[CH]C + [CH2]Cc1ccccc1,3.894
C-C,C#CCC([CH2])C + [CH2]c1ccccc1,3.374
C-C,C#CCC(C)C[CH2] + [c]1ccccc1,4.465
C-H,[C]#CCC(C)CCc1ccccc1 + [H],5.766
C-H,C#C[CH]C(C)CCc1ccccc1 + [H],3.852
C-H,C#CC[C](C)CCc1ccccc1 + [H],4.215
C-H,C#CCC([CH2])CCc1ccccc1 + [H],4.423
C-H,C#CCC(C)[CH]Cc1ccccc1 + [H],4.316
C-H,C#CCC(C)C[CH]c1ccccc1 + [H],3.814
C-H,C#CCC(C)CCc1[c]cccc1 + [H],4.887
C-H,C#CCC(C)CCc1c[c]ccc1 + [H],4.885
C-H,C#CCC(C)CCc1cc[c]cc1 + [H],4.896

C#CCC(C)CCl:

bond,radicals formed,enthalpy of homolysis (eV)
C-C,[C]#C + [CH2]C(C)CCl,5.465
C-C,C#C[CH2] + C[CH]CCl,3.334
C-C,C#CC[CH]CCl + [CH3],3.875
C-C,C#CC[CH]C + [CH2]Cl,3.858
C-Cl,C#CCC([CH2])C + [Cl],3.716
C-H,[C]#CCC(C)CCl + [H],5.773
C-H,C#C[CH]C(C)CCl + [H],3.902
C-H,C#CC[C](C)CCl + [H],4.185
C-H,C#CCC([CH2])CCl + [H],4.424
C-H,C#CCC(C)[CH]Cl + [H],4.261

C#CCC(C)CN(C)C:

bond,radicals formed,enthalpy of homolysis (eV)
C-C,[C]#C + [CH2]C(C)CN(C)C,5.468
C-C,C#C[CH2] + C[CH]CN(C)C,3.380
C-C,C#CC[CH]CN(C)C + [CH3],3.884
C-C,C#CC[CH]C + [CH2]N(C)C,3.528
C-N,C#CCC([CH2])C + C[N]C,3.471
C-N,C#CCC(C)C[N]C + [CH3],3.363
C-H,[C]#CCC(C)CN(C)C + [H],5.761
C-H,C#C[CH]C(C)CN(C)C + [H],3.909
C-H,C#CC[C](C)CN(C)C + [H],4.229
C-H,C#CCC([CH2])CN(C)C + [H],4.423
C-H,C#CCC(C)[CH]N(C)C + [H],4.001
C-H,C#CCC(C)CN([CH2])C + [H],3.997

C#CCC(C)CS(C)(=O)=O:

bond,radicals formed,enthalpy of homolysis (eV)
C-C,[C]#C + [CH2]C(C)CS(C)(=O)=O,5.488
C-C,C#C[CH2] + C[CH]CS(C)(=O)=O,3.293
C-C,C#CC[CH]CS(C)(=O)=O + [CH3],3.826
C-C,C#CC[CH]C + [CH2]S(C)(=O)=O,4.014
C-S,C#CCC([CH2])C + C[S](=O)=O,3.143
C-S,C#CCC(C)C[S](=O)=O + [CH3],3.092
C-H,[C]#CCC(C)CS(C)(=O)=O + [H],5.768
C-H,C#C[CH]C(C)CS(C)(=O)=O + [H],3.882
C-H,C#CC[C](C)CS(C)(=O)=O + [H],4.144
C-H,C#CCC([CH2])CS(C)(=O)=O + [H],4.461
C-H,C#CCC(C)[CH]S(C)(=O)=O + [H],4.337
C-H,C#CCC(C)CS([CH2])(=O)=O + [H],4.499